Calculated proton affinities (gas phase, 298.15 K, machine-learned potential, ±0.6 kcal/mol)

CS(=O)(=O)c1cc(CN)c(C=O)o1

ion formed: atom | proton affinity (kcal/mol)
CS(=O)(=O)c1cc(C[NH3+])c(C=O)o1: N | 221.4
CS(=O)(=[OH+])c1cc(CN)c(C=O)o1: O | 190.8

CS(=O)(=O)c1cc(N)oc1C(=O)O

CS(=O)(=O)c1cc(N)oc1C(O)=[OH+]: O | 214.9
CS(=O)(=O)c1cc([NH3+])oc1C(=O)O: N | 189.9

CS(=O)(=O)c1cc(S(C)(=O)=O)c(O)o1

CS(=O)(=O)c1cc(S(C)(=O)=[OH+])oc1O: O | 191.5
CS(=O)(=O)c1cc(S(C)(=O)=[OH+])c(O)o1: O | 187.0

CS(=O)(=O)c1coc(O)c1

CS(=O)(=[OH+])c1coc(O)c1: O | 196.2
CS(=O)(=O)c1coc([OH2+])c1: O | 158.6

CS(=O)(=O)c1oc(C(F)(F)F)cc1C1CC1

CS(=O)(=[OH+])c1oc(C(F)(F)F)cc1C1CC1: O | 193.8

CS(=O)(=O)c1oc(CN)cc1F

CS(=O)(=O)c1oc(C[NH3+])cc1F: N | 210.7
CS(=O)(=[OH+])c1oc(CN)cc1F: O | 195.8